## Bond dissociation enthalpies, calculated (gas phase, 298.15 K, some bonds left out, machine-learned potential, ±2 kJ/mol)

### OC(CS)C(O)C1CC1

bond,radicals formed,bond dissociation enthalpy (kJ/mol)
C-O,[OH] + OC([CH]CS)C1CC1,408
C-C,O[CH]C(O)C1CC1 + [CH2]S,343
C-S,[CH2]C(O)C(O)C1CC1 + [SH],321
C-C,O[CH]CS + O[CH]C1CC1,349
C-O,OC([CH]C1CC1)CS + [OH],400
C-C,O[CH]C(O)CS + [CH]1CC1,398
O-H,[O]C(CS)C(O)C1CC1 + [H],453
C-H,O[C](CS)C(O)C1CC1 + [H],387
C-H,OC([CH]S)C(O)C1CC1 + [H],401
S-H,OC(C[S])C(O)C1CC1 + [H],365
C-H,O[C](C(O)CS)C1CC1 + [H],386
O-H,[O]C(C(O)CS)C1CC1 + [H],444
C-H,OC(CS)C(O)[C]1CC1 + [H],451
C-H,OC(CS)C(O)C1[CH]C1 + [H],456

### CN(C)CC(C(=O)NCC(F)(F)F)C(C)(C)C

bond,radicals formed,bond dissociation enthalpy (kJ/mol)
C-N,[CH3] + C[N]CC(C(=O)NCC(F)(F)F)C(C)(C)C,330
C-N,C[N]C + [CH2]C(C(=O)NCC(F)(F)F)C(C)(C)C,338
C-C,[CH2]N(C)C + CC(C)(C)[CH]C(=O)NCC(F)(F)F,321
C-C,CN(C)C[CH]C(C)(C)C + O=[C]NCC(F)(F)F,374
C-N,CN(C)CC([C]=O)C(C)(C)C + [NH]CC(F)(F)F,420
C-N,CN(C)CC(C([NH])=O)C(C)(C)C + [CH2]C(F)(F)F,410
C-C,[CH2]NC(=O)C(CN(C)C)C(C)(C)C + F[C](F)F,393
C-F,CN(C)CC(C(=O)NC[C](F)F)C(C)(C)C + [F],535
C-C,CN(C)C[CH]C(=O)NCC(F)(F)F + C[C](C)C,328
C-C,C[C](C)C(CN(C)C)C(=O)NCC(F)(F)F + [CH3],354
C-H,[CH2]N(C)CC(C(=O)NCC(F)(F)F)C(C)(C)C + [H],390
C-H,CN(C)[CH]C(C(=O)NCC(F)(F)F)C(C)(C)C + [H],386
C-H,CN(C)C[C](C(=O)NCC(F)(F)F)C(C)(C)C + [H],388
N-H,CN(C)CC(C(=O)[N]CC(F)(F)F)C(C)(C)C + [H],455
C-H,CN(C)CC(C(=O)N[CH]C(F)(F)F)C(C)(C)C + [H],401
C-H,[CH2]C(C)(C)C(CN(C)C)C(=O)NCC(F)(F)F + [H],428

### ClC1COCSC1

bond,radicals formed,bond dissociation enthalpy (kJ/mol)
C-Cl,[Cl] + [CH]1COCSC1,358
C-H,Cl[C]1COCSC1 + [H],411
C-H,ClC1CO[CH]SC1 + [H],390
C-H,ClC1[CH]SCOC1 + [H],396

### O=CNC(B(O)O)C(=O)O

bond,radicals formed,bond dissociation enthalpy (kJ/mol)
C-N,[CH]=O + [NH]C(B(O)O)C(=O)O,399
C-N,[NH]C=O + O=C(O)[CH]B(O)O,384
C-B,O=CN[CH]C(=O)O + O[B]O,382
B-O,O=CNC([B]O)C(=O)O + [OH],641
C-C,O=CN[CH]B(O)O + O=[C]O,336
C-O,O=[C]C(NC=O)B(O)O + [OH],464
C-H,O=[C]NC(B(O)O)C(=O)O + [H],406
N-H,O=C[N]C(B(O)O)C(=O)O + [H],461
C-H,O=CN[C](B(O)O)C(=O)O + [H],361
O-H,[O]B(O)C(NC=O)C(=O)O + [H],486
O-H,[O]C(=O)C(NC=O)B(O)O + [H],471